## Calculated conformers (gas phase, atoms numbered as in the SMILES, hydrogens last, machine-learned potential, ±0.4 kJ/mol)

### Nc1nnc(NCc2nnc[nH]2)nc1C#CNN/C=N/O

conformer: shape | ΔE (kJ/mol)
- 1: H22-N1-C2-N3 18°; N4-C5-N6-C7 5°; C5-N6-C7-C8 71°; N6-C7-C8-N9 110°; C16-N17-N18-C19 -74°; hydrogen bond N12-H···N4 2.16 Å | 0.0
- 2: H22-N1-C2-N3 -154°; N4-C5-N6-C7 -5°; C5-N6-C7-C8 -71°; N6-C7-C8-N9 -110°; C16-N17-N18-C19 -99°; hydrogen bond N12-H···N4 2.15 Å | 0.5
- 3: H22-N1-C2-N3 -166°; N4-C5-N6-C7 -6°; C5-N6-C7-C8 -70°; N6-C7-C8-N9 -108°; C16-N17-N18-C19 51°; hydrogen bond N1-H···N20 2.29 Å; hydrogen bond N12-H···N4 2.17 Å | 2.5
- 4: H22-N1-C2-N3 -153°; N4-C5-N6-C7 157°; C5-N6-C7-C8 88°; N6-C7-C8-N9 118°; C16-N17-N18-C19 -100°; hydrogen bond N12-H···N13 2.16 Å | 9.9
- 5: H22-N1-C2-N3 157°; N4-C5-N6-C7 173°; C5-N6-C7-C8 -71°; N6-C7-C8-N9 -108°; C16-N17-N18-C19 -75°; hydrogen bond N12-H···N13 2.25 Å | 10.4

### Nc1nnc(NCc2nnc[nH]2)nc1C#CNN/C=N\O

- 1: H22-N1-C2-N3 -153°; N4-C5-N6-C7 -7°; C5-N6-C7-C8 -70°; N6-C7-C8-N9 -108°; C16-N17-N18-C19 -81°; hydrogen bond N12-H···N4 2.17 Å | 0.0
- 2: H22-N1-C2-N3 -20°; N4-C5-N6-C7 -6°; C5-N6-C7-C8 -70°; N6-C7-C8-N9 -108°; C16-N17-N18-C19 90°; hydrogen bond N12-H···N4 2.18 Å | 9.8
- 3: H22-N1-C2-N3 -151°; N4-C5-N6-C7 -162°; C5-N6-C7-C8 -86°; N6-C7-C8-N9 -117°; C16-N17-N18-C19 -82°; hydrogen bond N12-H···N13 2.18 Å | 10.2
- 4: H22-N1-C2-N3 -151°; N4-C5-N6-C7 174°; C5-N6-C7-C8 -72°; N6-C7-C8-N9 -108°; C16-N17-N18-C19 -81°; hydrogen bond N12-H···N13 2.25 Å | 10.3
- 5: H22-N1-C2-N3 151°; N4-C5-N6-C7 -158°; C5-N6-C7-C8 -88°; N6-C7-C8-N9 -118°; C16-N17-N18-C19 80°; hydrogen bond N12-H···N13 2.17 Å | 10.5

### Nc1nnc(NO)s1

- 1: H9-N1-C2-N3 -143°; N4-C5-N6-O7 137°; C5-N6-O7-H12 128° | 0.0
- 2: H9-N1-C2-N3 11°; N4-C5-N6-O7 6°; C5-N6-O7-H12 7°; hydrogen bond O7-H···N4 1.99 Å | 7.9

### Nc1nnc(O)c2nc(CO)nnc12

- 1: H15-N1-C2-N3 164°; N4-C5-O6-H17 0°; N8-C9-C10-O11 -2°; C9-C10-O11-H20 2°; hydrogen bond O11-H···N8 2.06 Å | 0.0
- 2: H15-N1-C2-N3 15°; N4-C5-O6-H17 -179°; N8-C9-C10-O11 -168°; C9-C10-O11-H20 -19°; hydrogen bond O6-H···N8 2.25 Å; hydrogen bond O11-H···N12 2.08 Å | 8.6
- 3: H15-N1-C2-N3 16°; N4-C5-O6-H17 -179°; N8-C9-C10-O11 -2°; C9-C10-O11-H20 2°; hydrogen bond O6-H···N8 2.29 Å; hydrogen bond O11-H···N8 2.09 Å | 10.4
- 4: H15-N1-C2-N3 -163°; N4-C5-O6-H17 0°; N8-C9-C10-O11 -92°; C9-C10-O11-H20 -176° | 18.0
- 5: H15-N1-C2-N3 16°; N4-C5-O6-H17 -178°; N8-C9-C10-O11 -64°; C9-C10-O11-H20 177°; hydrogen bond O6-H···N8 2.25 Å | 21.7

### Nc1nnc(O)n1COc1nonc1NO

- 1: H17-N1-C2-N3 3°; N4-C5-O6-H19 1°; C5-N7-C8-O9 -78°; N7-C8-O9-C10 -74°; C8-O9-C10-N11 -4°; hydrogen bond N1-H···N11 2.17 Å | 0.0
- 2: H17-N1-C2-N3 3°; N4-C5-O6-H19 1°; C5-N7-C8-O9 -78°; N7-C8-O9-C10 -75°; C8-O9-C10-N11 -5°; hydrogen bond N1-H···N11 2.17 Å | 3.4
- 3: H17-N1-C2-N3 127°; N4-C5-O6-H19 1°; C5-N7-C8-O9 -78°; N7-C8-O9-C10 -74°; C8-O9-C10-N11 -4°; hydrogen bond N1-H···N11 2.17 Å | 3.8
- 4: H17-N1-C2-N3 123°; N4-C5-O6-H19 0°; C5-N7-C8-O9 -113°; N7-C8-O9-C10 -156°; C8-O9-C10-N11 -21° | 9.5
- 5: H17-N1-C2-N3 0°; N4-C5-O6-H19 5°; C5-N7-C8-O9 125°; N7-C8-O9-C10 -64°; C8-O9-C10-N11 -18° | 10.1

### Nc1nnc(OC(=O)c2ncc3scnc3c2NO)nc1Cl

- 1: H23-N1-C2-N3 -159°; N4-C5-O6-C7 -101°; C5-O6-C7-O8 1°; O6-C7-C9-N10 3°; C16-C17-N18-O19 -43°; hydrogen bond N18-H···O8 1.94 Å; hydrogen bond O19-H···N15 2.06 Å | 0.0
- 2: H23-N1-C2-N3 -159°; N4-C5-O6-C7 -103°; C5-O6-C7-O8 3°; O6-C7-C9-N10 0°; C16-C17-N18-O19 42°; hydrogen bond N18-H···O8 1.94 Å; hydrogen bond O19-H···N15 2.04 Å | 0.1
- 3: H23-N1-C2-N3 155°; N4-C5-O6-C7 36°; C5-O6-C7-O8 -139°; O6-C7-C9-N10 8°; C16-C17-N18-O19 39°; hydrogen bond N18-H···O8 1.95 Å; hydrogen bond O19-H···N15 2.03 Å | 3.8
- 4: H23-N1-C2-N3 158°; N4-C5-O6-C7 99°; C5-O6-C7-O8 -2°; O6-C7-C9-N10 11°; C16-C17-N18-O19 -134°; hydrogen bond O19-H···O8 1.83 Å | 4.8
- 5: H23-N1-C2-N3 16°; N4-C5-O6-C7 -97°; C5-O6-C7-O8 14°; O6-C7-C9-N10 -123°; C16-C17-N18-O19 -137°; hydrogen bond O19-H···N20 2.10 Å | 6.0